# Computed enthalpies of isomers (gas phase, 298.15 K)

## C7H10O4 (±0.9 kJ/mol)

isomer: relative enthalpy (kJ/mol)
- CC(=O)O/C=C(/C)CC(=O)O: 0.0
- CC(=O)O/C=C(\C)CC(=O)O: 0.3

## C7H12F2Si (±1.9 kJ/mol)

- C[Si](C)(C)C=C=CC(F)F: 0.0
- C[Si](C)(C)[C@H]1C=C1C(F)F: 118.7

## C10H12N2O3 (±3 kJ/mol)

- N[C@H](C(=O)O)C(=O)NCc1ccccc1: 0.0
- CC(=O)Nc1cccc(NCC(=O)O)c1: 12.8
- CN(Cc1ccccc1)C(=O)C[N+](=O)[O-]: 362.6

## C10H14ClN6O2PS2 (±1.3 kJ/mol)

- C[P@](CCl)c1nsc(NC(=O)[C@H](O)c2nc(N)ns2)c1CN: 0.0
- C[P@](CCl)c1nsc(NC(=O)[C@@H](O)c2nc(N)ns2)c1CN: 2.9

## C7H8N2O2 (±0.9 kJ/mol)

- COC(=O)/C=C/C=N/CC#N: 0.0
- COC(=O)/C=C\C=N\CC#N: 3.0
- COC(=O)/C=C/C=N\CC#N: 13.0
- COC(=O)/C=C\C=N/CC#N: 22.5

## C9H11F3N3OP (±1.1 kJ/mol)

- CP(C)/C(=N/O)c1cnc(C(F)(F)F)c(N)c1: 0.0
- CP(C)/C(=N\O)c1cnc(C(F)(F)F)c(N)c1: 5.2

## C14H20FN3O2S2 (±4 kJ/mol)

- C[C@H]1S[C@H](NC(=O)Nc2[nH]ccc2CCO)[C@@]2(F)SC[C@@]12C: 0.0
- CS[C@H]1NC[C@@H](C(=O)O)[C@]1(F)/C=C/c1snnc1C(C)(C)C: 107.9

## C13H17ClN6OS (±1.3 kJ/mol)

- C/C(=N\[C@H]1NCc2nc(C(C)(C)C)sc2[C@@H]1Cl)c1nnon1: 0.0
- C/C(=N/[C@H]1NCc2nc(C(C)(C)C)sc2[C@@H]1Cl)c1nnon1: 3.5
- C/C(=N/[C@H]1NCc2nc(C(C)(C)C)sc2[C@H]1Cl)c1nnon1: 8.2
- C/C(=N\[C@H]1NCc2nc(C(C)(C)C)sc2[C@H]1Cl)c1nnon1: 9.3